**Bonds broken and formed (computed, isolated molecules, 298.15 K, bond dissociation enthalpies in kJ/mol, ±2 kJ/mol)**

COC(=N)Cc1ccncc1 + ClCl (chlorine) → N=C(Cc1ccncc1)OCCl + Cl (hydrogen chloride): ΔH -115.7 kJ/mol
  broken: C-H in COC(=N)Cc1ccncc1 415.5, Cl-Cl in ClCl (chlorine) 242.0
  formed: C-Cl in N=C(Cc1ccncc1)OCCl 342.1, H-Cl in Cl (hydrogen chloride) 431.1

COC(=O)C(=N)CC=O + [H][H] (hydrogen) → C=O (formaldehyde) + COC(=O)C(C)=N: ΔH -14.1 kJ/mol
  broken: C-C in COC(=O)C(=N)CC=O 303.8, H-H in [H][H] (hydrogen) 435.4
  formed: C-H in C=O (formaldehyde) 368.5, C-H in COC(=O)C(C)=N 384.8

COCC(=N)CC(C)(C)C + ClCl (chlorine) → COCCl + CC(C)(C)CC(=N)Cl: ΔH -113.2 kJ/mol
  broken: C-C in COCC(=N)CC(C)(C)C 352.0, Cl-Cl in ClCl (chlorine) 242.0
  formed: C-Cl in COCCl 349.0, C-Cl in CC(C)(C)CC(=N)Cl 358.2

COCC(=N)COC(F)(F)F + N (ammonia) → COCC(=N)CN + OC(F)(F)F: ΔH -6.6 kJ/mol
  broken: C-O in COCC(=N)COC(F)(F)F 369.0, N-H in N (ammonia) 448.6
  formed: C-N in COCC(=N)CN 324.1, O-H in OC(F)(F)F 500.1